**Bonds broken and formed (computed, isolated molecules, 298.15 K, bond dissociation enthalpies in kJ/mol, ±2 kJ/mol)**

CC(C)CC#CCCO + [H][H] → C#CCC(C)C + CCO: ΔH -21.8 kJ/mol
  broken: C-C in CC(C)CC#CCCO 526.2, H-H in [H][H] 435.4
  formed: C-H in C#CCC(C)C 557.1, C-H in CCO 426.3

CC(C)CC#CCCc1ccccc1 + C → CCCC#CCC(C)C + c1ccccc1: ΔH 24.4 kJ/mol
  broken: C-C in CC(C)CC#CCCc1ccccc1 437.0, C-H in C 438.0
  formed: C-C in CCCC#CCC(C)C 379.6, C-H in c1ccccc1 471.0

CC(C)CC#CCN + ClCl → CC(C)CCl + NCC#CCl: ΔH -50.9 kJ/mol
  broken: C-C in CC(C)CC#CCN 521.8, Cl-Cl in ClCl 242.0
  formed: C-Cl in CC(C)CCl 357.7, C-Cl in NCC#CCl 457.0

CC(C)CC#CCO + N → NCO + C#CCC(C)C: ΔH 21.3 kJ/mol
  broken: C-C in CC(C)CC#CCO 498.5, N-H in N 448.6
  formed: C-N in NCO 368.7, C-H in C#CCC(C)C 557.1